# Deprotonation enthalpies of N#CCn1ccnn1 (computed, isolated molecules, 298.15 K, ±0.5 kcal/mol)

| ion formed | atom | deprotonation enthalpy (kcal/mol) |
| --- | --- | --- |
| N#C[CH-]n1ccnn1 | C | 347.5 |